Calculated enthalpies of isomers (isolated molecules, 298.15 K)

C7H13FO (±0.4 kcal/mol)

| isomer | enthalpy above the lowest of these (kcal/mol) |
| --- | --- |
| CC(C)[C@@]1(F)CCCO1 | 0.0 |
| CC[C@@H]1C[C@@H](F)CCO1 | 7.0 |

C17H31NO4S (±0.3 kcal/mol)

| isomer | enthalpy above the lowest of these (kcal/mol) |
| --- | --- |
| O=S(=O)(N[C@@H]1CCCCO1)[C@@H]1CCCC[C@H]2CCCCO[C@@H]2C1 | 0.0 |
| O=S(=O)(N[C@@H]1CCCCO1)[C@@H]1CCCC[C@H]2CCCCO[C@H]2C1 | 1.3 |
| O=S(=O)(N[C@@H]1CCCCO1)[C@@H]1CCCC[C@@H]2CCCCO[C@H]2C1 | 2.6 |
| O=S(=O)(N[C@@H]1CCCCO1)[C@@H]1CCCC[C@@H]2CCCCO[C@@H]2C1 | 5.2 |

C5H8OS (±0.17 kcal/mol)

| isomer | enthalpy above the lowest of these (kcal/mol) |
| --- | --- |
| CS/C=C/C(C)=O | 0.0 |
| CS/C=C\C(C)=O | 1.9 |

C11H13NO3Si (±0.3 kcal/mol)

| isomer | enthalpy above the lowest of these (kcal/mol) |
| --- | --- |
| C=C(CO/C=C/[SiH3])c1ccc([N+](=O)[O-])cc1 | 0.0 |
| C=C(CO/C=C\[SiH3])c1ccc([N+](=O)[O-])cc1 | 1.1 |

C13H13NO (±0.7 kcal/mol)

| isomer | enthalpy above the lowest of these (kcal/mol) |
| --- | --- |
| C=CCO[C@@H](C=C)c1ccc(C#N)cc1 | 0.0 |
| C=C[C@@H](C#N)OC/C=C/c1ccccc1 | 1.4 |
| C#C[C@@H](C=C)OC/C=C/c1ccncc1 | 40.5 |

C9H16OSi (±0.5 kcal/mol)

| isomer | enthalpy above the lowest of these (kcal/mol) |
| --- | --- |
| C[Si](C)(C)C1=CCC[C@@H]1C=O | 0.0 |
| C[Si](C)(C)/C=C/[C@@H]1C[C@H]1C=O | 21.4 |

C7H10N2 (±0.19 kcal/mol)

| isomer | enthalpy above the lowest of these (kcal/mol) |
| --- | --- |
| C#C[C@@H](C=C)N/C=C\N | 0.0 |
| C#C[C@@H](C=C)N/C=C/N | 2.2 |

C11H14N2 (±0.2 kcal/mol)

| isomer | enthalpy above the lowest of these (kcal/mol) |
| --- | --- |
| c1cc([C@@H]2N[C@H]2C2CCC2)ccn1 | 0.0 |
| c1cc([C@@H]2N[C@@H]2C2CCC2)ccn1 | 2.4 |